**Geometry and vibrations, computed (gas phase, Å, at the energy minimum)**

**CC(=O)[C@H]1C(=O)OC[C@@H]1Cc1ccccc1, C13H14O3**

Vibrational wavenumbers, cm⁻¹: 29, 38, 47, 63, 101, 143, 152, 154, 178, 230, 288, 351, 361, 386, 411, 482, 505, 541, 586, 600, 628, 669, 700, 712, 742, 765, 838, 854, 861, 882, 902, 934, 954, 980, 989, 1003, 1007, 1019, 1050, 1050, 1060, 1086, 1116, 1132, 1173, 1181, 1196, 1200, 1213, 1230, 1237, 1267, 1296, 1313, 1338, 1355, 1362, 1389, 1402, 1410, 1476, 1484, 1487, 1496, 1526, 1534, 1633, 1655, 1774, 1833, 3031, 3042, 3076, 3079, 3092, 3103, 3115, 3139, 3168, 3168, 3169, 3188, 3197, 3209
Zero-point energy: 154.1 kcal/mol
Entropy at 298.15 K (vibrations below 60 cm^-1 counted as 60): 505.6 J/(mol K)
Rotational constants (GHz): 0.862, 0.345, 0.325

30
C13H14O3
C -1.27 1.11 -0.43
H 0.07 0.26 -1.91
C -1.73 -0.35 1.58
C 1.20 0.65 -0.12
H 1.26 2.23 -2.48
C -2.46 -2.63 1.35
C -2.08 -1.27 -0.60
H 3.63 0.05 0.99
C -2.10 -1.56 2.16
C 0.58 2.34 -1.64
H -0.24 3.01 -1.91
H -1.45 0.49 2.22
H -2.75 -3.57 1.79
O 1.30 2.96 -0.56
H 4.22 -1.08 -0.27
H -1.22 1.89 0.33
C -1.71 -0.19 0.20
O 2.48 -0.23 -1.93
C -2.45 -2.48 -0.04
H 2.86 -1.52 0.79
H -2.07 -1.16 -1.68
H 0.86 0.12 0.77
C 1.72 2.02 0.32
C 2.37 -0.12 -0.73
H -2.74 -3.31 -0.67
O 2.39 2.28 1.27
H -2.11 -1.66 3.23
C 3.35 -0.70 0.25
H -1.99 1.43 -1.18
C 0.10 0.99 -1.11

**CC(=O)[C@H]1C(=O)OC[C@H]1Cl, C6H7ClO3**

Vibrational wavenumbers, cm⁻¹: 54, 69, 138, 156, 175, 208, 306, 339, 376, 447, 547, 599, 612, 660, 720, 770, 829, 942, 953, 971, 1033, 1050, 1084, 1102, 1176, 1228, 1240, 1255, 1265, 1308, 1328, 1401, 1403, 1465, 1479, 1516, 1772, 1855, 3041, 3053, 3057, 3127, 3158, 3160, 3173
Zero-point energy: 79.5 kcal/mol
Entropy at 298.15 K (vibrations below 60 cm^-1 counted as 60): 407.6 J/(mol K)
Rotational constants (GHz): 1.389, 1.190, 0.830

17
C6H7ClO3
H 0.73 0.72 1.38
O -1.39 1.66 -0.25
C 1.74 -0.90 -1.37
H 2.21 0.04 -1.67
C -0.09 1.33 -0.47
Cl -1.58 -1.60 -0.26
C 0.30 0.23 0.50
C -1.04 -0.36 0.91
H 0.86 -1.02 -2.00
C -1.94 0.87 0.82
O 0.58 1.89 -1.28
O 1.77 -1.55 0.92
C 1.33 -0.82 0.07
H -1.90 1.44 1.74
H -2.97 0.63 0.57
H -1.04 -0.83 1.89
H 2.42 -1.73 -1.50

**CC(=O)[C@H]1C(=O)OC[C@@H]1Cl, C6H7ClO3**

Vibrational wavenumbers, cm⁻¹: 65, 74, 143, 149, 153, 179, 278, 327, 378, 481, 540, 578, 666, 702, 735, 763, 868, 910, 963, 965, 1048, 1058, 1062, 1117, 1187, 1191, 1222, 1243, 1271, 1310, 1334, 1403, 1406, 1475, 1483, 1515, 1772, 1846, 3045, 3082, 3117, 3122, 3160, 3165, 3171
Zero-point energy: 79.7 kcal/mol
Entropy at 298.15 K (vibrations below 60 cm^-1 counted as 60): 409.4 J/(mol K)
Rotational constants (GHz): 1.606, 0.917, 0.785

17
C6H7ClO3
H 1.19 -1.04 1.83
C 0.48 1.94 -1.47
H 1.26 2.69 -1.40
H 0.68 1.23 -2.27
H -0.82 0.23 1.99
C 0.36 1.20 -0.16
H 0.04 -2.39 2.03
O 0.95 1.53 0.84
C 0.19 -1.17 -0.84
H -0.48 2.41 -1.69
O 0.64 -2.02 0.11
H -1.46 0.19 -0.74
O 0.40 -1.32 -2.01
Cl -2.40 -1.37 1.29
C -0.55 -0.02 -0.17
C -0.82 -0.55 1.23
C 0.32 -1.54 1.42

**CC(=O)[C@H]1C(=O)OC[C@H]1[SiH3], C6H10O3Si**

Vibrational wavenumbers, cm⁻¹: 62, 71, 134, 145, 169, 183, 206, 242, 333, 362, 463, 483, 546, 600, 652, 675, 705, 721, 807, 848, 902, 937, 957, 969, 994, 995, 1036, 1058, 1061, 1108, 1182, 1200, 1218, 1247, 1260, 1318, 1348, 1405, 1407, 1475, 1483, 1530, 1767, 1833, 2228, 2266, 2283, 3046, 3047, 3072, 3096, 3120, 3144, 3171
Zero-point energy: 95.2 kcal/mol
Entropy at 298.15 K (vibrations below 60 cm^-1 counted as 60): 424.9 J/(mol K)
Rotational constants (GHz): 1.584, 1.062, 0.728

20
C6H10O3Si
H -0.46 2.07 -1.91
H 0.38 1.02 1.98
C 1.68 -1.59 -1.42
O 1.55 0.66 -0.61
H 1.17 -1.76 -2.37
C -0.29 -1.58 1.02
H -1.31 0.96 2.53
H -2.13 0.44 0.35
C -0.39 -0.65 -0.19
O -0.45 -0.86 2.15
C 1.02 -0.43 -0.74
H 2.72 -1.36 -1.60
H -0.98 -1.16 -0.95
O -0.09 -2.76 1.02
H 1.56 -2.49 -0.82
Si -0.72 2.26 -0.48
C -1.04 0.60 0.37
H 0.35 3.03 0.18
H -1.97 3.04 -0.35
C -0.59 0.55 1.83